Computed isomers (gas phase, 298.15 K, machine-learned potential, ±1.5 kJ/mol)

C6H13NOS

isomer                         relative enthalpy (kJ/mol)
CC(C)[C@@H]1N[C@H]1[S@@](C)=O  12
C[S@@](=O)[C@H]1CC[C@@H]1CN    0
CC(C)[C@@H]1C[N@]1[S@@](C)=O   4

C12H18N2O5

isomer                                                       relative enthalpy (kJ/mol)
CC(=O)N[C@@H]1[C@@H](CO/C=N\O)[C@@H]2CC[C@@H]2[C@@H]1C(=O)O  10
CC(=O)N[C@@H]1[C@H](CO/C=N/O)[C@@H]2CC[C@@H]2[C@@H]1C(=O)O   4
CC(=O)N[C@@H]1[C@@H](CO/C=N\O)[C@H]2CC[C@H]2[C@@H]1C(=O)O    0
CC(=O)N[C@@H]1[C@H](CO/C=N/O)[C@@H]2CC[C@H]2[C@@H]1C(=O)O    83